# Calculated acidities (gas phase, 298.15 K, ±2 kJ/mol)

## ON=CC1CCC2CC12

| ion formed | atom | deprotonation enthalpy (kJ/mol) |
| --- | --- | --- |
| [O-]N=CC1CCC2CC12 | O | 1521.1 |

## ON=CC1CCCC1O

| ion formed | atom | deprotonation enthalpy (kJ/mol) |
| --- | --- | --- |
| [O-]N=CC1CCCC1O | O | 1485.9 |
| [O-]C1CCCC1C=NO | O | 1536.0 |

## ON=CC1CCCCO1

| ion formed | atom | deprotonation enthalpy (kJ/mol) |
| --- | --- | --- |
| [O-]N=CC1CCCCO1 | O | 1507.6 |

## ON=CC1CCCCS1

| ion formed | atom | deprotonation enthalpy (kJ/mol) |
| --- | --- | --- |
| [O-]N=CC1CCCCS1 | O | 1496.5 |

## ON=CC1CCCN1

| ion formed | atom | deprotonation enthalpy (kJ/mol) |
| --- | --- | --- |
| [O-]N=CC1CCCN1 | O | 1509.0 |